Acidities, calculated (isolated molecules, 298.15 K, ±2 kJ/mol)

CC(=O)NC1CCCCC1S:

ion formed: atom | deprotonation enthalpy (kJ/mol)
- CC(=O)NC1CCCCC1[S-]: S | 1419
- CC(=O)[N-]C1CCCCC1S: N | 1477
- [CH2-]C(=O)NC1CCCCC1S: C | 1549

CC(=O)CC1COOC1:

- CC(=O)[CH-]C1COOC1: C | 1496
- [CH2-]C(=O)CC1COOC1: C | 1507

Cc1ccc(C(CN)Cc2ccc(Cl)cc2)cc1:

- Cc1ccc(C(C[NH-])Cc2ccc(Cl)cc2)cc1: N | 1600